One bond to hydrogen stretched or pressed: computed positions (Å) and forces (eV/Å, ±0.009); atoms in the order of the SMILES, hydrogens last

| molecule | bond | relaxed length (Å) | length (Å) | force on H, away from its neighbour (eV/Å) | energy above the relaxed shape (eV) |
| --- | --- | --- | --- | --- | --- |
| O=P(O)(O)[C@H]1C[C@@H](C(F)(F)F)CO1 | C12–H20 | 1.085 | 1.412 | -4.585 | 1.016 |

O=P(O)(O)[C@H]1C[C@@H](C(F)(F)F)CO1

O1: at (-1.577, -1.510, 1.227); force (0.013, 0.009, -0.003)
P2: at (-1.974, -1.076, -0.110); force (-0.019, -0.023, 0.031)
O3: at (-3.310, -0.231, -0.185); force (-0.003, 0.011, 0.012)
O4: at (-2.278, -2.211, -1.170); force (0.003, 0.001, -0.011)
C5: at (-0.734, -0.047, -0.932); force (-0.007, 0.076, 0.008)
C6: at (-0.167, 1.067, -0.036); force (-0.015, -0.038, 0.042)
C7: at (1.339, 0.797, -0.080); force (0.234, -0.037, -0.132)
C8: at (2.072, 1.263, 1.148); force (0.097, -0.021, -0.025)
F9: at (1.990, 2.592, 1.287); force (-0.021, 0.002, -0.003)
F10: at (1.597, 0.716, 2.269); force (-0.013, -0.015, 0.008)
F11: at (3.374, 0.952, 1.075); force (-0.043, 0.025, 0.019)
C12: at (1.386, -0.711, -0.289); force (3.081, -1.189, -1.758)
O13: at (0.349, -0.942, -1.239); force (0.346, -0.128, 0.078)
H14: at (-3.777, -0.246, 0.656); force (0.017, -0.002, -0.021)
H15: at (-1.499, -2.756, -1.326); force (-0.004, -0.007, -0.004)
H16: at (-1.125, 0.332, -1.876); force (0.003, -0.005, -0.008)
H17: at (-0.528, 0.962, 0.987); force (-0.003, 0.001, -0.002)
H18: at (-0.425, 2.057, -0.400); force (0.011, -0.001, -0.011)
H19: at (1.799, 1.297, -0.931); force (-0.022, -0.001, 0.024)
H20: at (2.593, -1.177, -0.854); force (-3.905, 1.501, 1.877)
H21: at (1.176, -1.237, 0.645); force (0.256, -0.161, -0.121)